Reaction energies (calculated, isolated molecules, 298.15 K, machine-learned potential, ±3 kJ/mol)

reaction,type,ΔH (kJ/mol)
CC(C)CCC(C)C(N)=O + C → CC(C)C + CCC(C)C(N)=O,exchange of groups with methane,10
CC(C)CCC(C)C(N)=O + ClCl → CC(C)CCC(CCl)C(N)=O + Cl,chlorination of a saturated carbon,-117
CC(C)CCC(C)C(N)=O + ClCl → CC(CC(Cl)C(C)C)C(N)=O + Cl,chlorination of a saturated carbon,-139
CC(C)CCC(C)C(N)=O + O → CC(C)CCC(C)C(=O)O + N,hydrolysis of the C(=O)-N bond,4
C=Cc1nc(NC(C)=O)cc([N+](=O)[O-])n1 + [H][H] → CCc1nc(NC(C)=O)cc([N+](=O)[O-])n1,hydrogenation of the C=C bond,-120
C=Cc1nc(NC(C)=O)cc([N+](=O)[O-])n1 + Cl → CC(=O)Nc1cc([N+](=O)[O-])nc(CCCl)n1,addition of hydrogen chloride to the C=C bond,-54
C=Cc1nc(NC(C)=O)cc([N+](=O)[O-])n1 + Br → CC(=O)Nc1cc([N+](=O)[O-])nc(C(C)Br)n1,addition of hydrogen bromide to the C=C bond,-63
C=Cc1nc(NC(C)=O)cc([N+](=O)[O-])n1 + Cl → CC(=O)Nc1cc([N+](=O)[O-])nc(C(C)Cl)n1,addition of hydrogen chloride to the C=C bond,-53
CSCC(CCCN)SC + ClCl → CSCC(SC)C(Cl)CCN + Cl,chlorination of a saturated carbon,-129
CSCC(CCCN)SC + OO → CSCC(CCCN)S(C)=O + O,oxidation of the sulfur atom with hydrogen peroxide,-216
CSCC(CCCN)SC + OO → CSC(CCCN)CS(C)=O + O,oxidation of the sulfur atom with hydrogen peroxide,-225
CSCC(CCCN)SC + C → CCCC(CSC)SC + CN,exchange of groups with methane,18
C=CCN=C(CCC#N)OC + Br → COC(CCC#N)=NCCCBr,addition of hydrogen bromide to the C=C bond,-81
C=CCN=C(CCC#N)OC + Cl → COC(CCC#N)=NCCCCl,addition of hydrogen chloride to the C=C bond,-70
C=CCN=C(CCC#N)OC + ClCl → C=CCN=C(CC(Cl)C#N)OC + Cl,chlorination of a saturated carbon,-100
C=CCN=C(CCC#N)OC + Cl → COC(CCC#N)=NCC(C)Cl,addition of hydrogen chloride to the C=C bond,-79